Computed conformers (isolated molecules, atoms numbered as in the SMILES, hydrogens last, machine-learned potential, ±0.1 kcal/mol)

NC(=O)C(=O)CCC(=O)F:

conformer,shape,relative energy (kcal/mol)
1,H11-N1-C2-O3 1°; N1-C2-C4-O5 -3°; C2-C4-C6-C7 -175°; C4-C6-C7-C8 68°; C6-C7-C8-O9 9°,0.00
2,H11-N1-C2-O3 0°; N1-C2-C4-O5 -1°; C2-C4-C6-C7 -180°; C4-C6-C7-C8 180°; C6-C7-C8-O9 0°,1.02
3,H11-N1-C2-O3 180°; N1-C2-C4-O5 1°; C2-C4-C6-C7 -71°; C4-C6-C7-C8 -180°; C6-C7-C8-O9 -2°,1.83

CC(C)CC(O)(O)C(N)=O:

conformer,shape,relative energy (kcal/mol)
1,C1-C2-C4-C5 -64°; C2-C4-C5-O6 75°; C4-C5-O6-H20 -114°; C4-C5-O7-H21 -152°; C4-C5-C8-N9 -72°; hydrogen bond O6-H···O10 1.98 Å,0.00
2,C1-C2-C4-C5 -155°; C2-C4-C5-O6 61°; C4-C5-O6-H20 -115°; C4-C5-O7-H21 -153°; C4-C5-C8-N9 -73°; hydrogen bond O6-H···O10 1.97 Å,0.18
3,C1-C2-C4-C5 -63°; C2-C4-C5-O6 -41°; C4-C5-O6-H20 -107°; C4-C5-O7-H21 -158°; C4-C5-C8-N9 -77°; hydrogen bond O6-H···O10 1.97 Å,0.51
4,C1-C2-C4-C5 -169°; C2-C4-C5-O6 -67°; C4-C5-O6-H20 -148°; C4-C5-O7-H21 -95°; C4-C5-C8-N9 -97°; hydrogen bond O7-H···O10 2.09 Å,0.89

CNc1c(C)c(CF)c(Cl)c(O[C@H](C)OC)c1Cl:

conformer,shape,relative energy (kcal/mol)
1,C1-N2-C3-C4 -71°; C4-C6-C7-F8 -84°; C9-C11-O12-C13 -78°; C11-O12-C13-C14 -74°; O12-C13-O15-C16 -69°,0.00
2,C1-N2-C3-C4 -72°; C4-C6-C7-F8 59°; C9-C11-O12-C13 -107°; C11-O12-C13-C14 -156°; O12-C13-O15-C16 73°,0.13
3,C1-N2-C3-C4 -73°; C4-C6-C7-F8 59°; C9-C11-O12-C13 106°; C11-O12-C13-C14 -73°; O12-C13-O15-C16 -68°,0.54
4,C1-N2-C3-C4 -73°; C4-C6-C7-F8 -81°; C9-C11-O12-C13 106°; C11-O12-C13-C14 -73°; O12-C13-O15-C16 -68°,0.70
5,C1-N2-C3-C4 72°; C4-C6-C7-F8 83°; C9-C11-O12-C13 80°; C11-O12-C13-C14 -175°; O12-C13-O15-C16 -148°,1.27

COC(=O)c1ccc(C(=O)O)[nH]1:

conformer,shape,relative energy (kcal/mol)
1,C1-O2-C3-O4 0°; O2-C3-C5-C6 0°; C7-C8-C9-O10 -180°; C8-C9-O11-H18 180°,0.00
2,C1-O2-C3-O4 0°; O2-C3-C5-C6 -180°; C7-C8-C9-O10 -180°; C8-C9-O11-H18 180°,0.75
3,C1-O2-C3-O4 0°; O2-C3-C5-C6 0°; C7-C8-C9-O10 0°; C8-C9-O11-H18 180°,0.87

CC(=O)C[P@](C)c1cnncn1:

conformer,shape,relative energy (kcal/mol)
1,C1-C2-C4-P5 141°; C2-C4-P5-C6 64°; C4-P5-C7-C8 154°,0.00
2,C1-C2-C4-P5 -89°; C2-C4-P5-C6 -80°; C4-P5-C7-C8 135°,0.05
3,C1-C2-C4-P5 79°; C2-C4-P5-C6 -168°; C4-P5-C7-C8 -33°,0.50
4,C1-C2-C4-P5 -105°; C2-C4-P5-C6 45°; C4-P5-C7-C8 -63°,0.81
5,C1-C2-C4-P5 163°; C2-C4-P5-C6 171°; C4-P5-C7-C8 -134°,0.90

N#Cc1ccncc1Cc1ccccc1:

conformer,shape,relative energy (kcal/mol)
1,C7-C8-C9-C10 -98°; C8-C9-C10-C11 -109°,0.00
2,C7-C8-C9-C10 49°; C8-C9-C10-C11 -113°,0.84